Isomers of C10H8N2O3 (calculated, isolated molecules, 298.15 K, ±0.03 eV)

| isomer | relative enthalpy (eV) |
| --- | --- |
| NC(=O)c1cccc2cc(C(=O)O)[nH]c12 | 0.000 |
| N#CCNC(=O)c1cccc(C(=O)O)c1 | 1.037 |
| O=C(OCc1ncon1)c1ccccc1 | 2.725 |
| N#Cc1ccc(/C(CC(=O)O)=N/O)cc1 | 2.825 |
| N#CCC(=O)Cc1ccc([N+](=O)[O-])cc1 | 4.704 |
| O=[N+]([O-])c1nc(Cc2ccccc2)co1 | 5.228 |
| NC(=O)CC#Cc1ccc([N+](=O)[O-])cc1 | 5.301 |
| Cc1ccc(-c2cc([N+](=O)[O-])no2)cc1 | 5.912 |